**Vibrations, calculated (gas phase, harmonic)**

**N#C[C@H]1CC[C@H](NO)[C@@H]2[C@H]1[C@H](S)CN2CNc1cc[nH]c1, C14H21N5OS**

Harmonic vibrations (cm^-1): 27, 28, 50, 64, 82, 100, 108, 120, 150, 178, 187, 214, 216, 238, 274, 295, 304, 317, 323, 340, 372, 405, 413, 417, 434, 467, 491, 510, 521, 571, 584, 624, 642, 654, 667, 680, 695, 722, 737, 754, 830, 846, 866, 883, 899, 903, 907, 927, 952, 958, 968, 1006, 1021, 1032, 1053, 1064, 1065, 1085, 1095, 1102, 1104, 1124, 1141, 1153, 1170, 1186, 1193, 1222, 1238, 1252, 1258, 1278, 1286, 1307, 1312, 1320, 1328, 1340, 1353, 1356, 1362, 1365, 1370, 1382, 1396, 1402, 1413, 1417, 1419, 1485, 1494, 1496, 1497, 1498, 1504, 1506, 1545, 1632, 2284, 2706, 2992, 3019, 3021, 3039, 3042, 3062, 3068, 3078, 3097, 3099, 3107, 3120, 3120, 3248, 3274, 3277, 3470, 3600, 3703, 3840
Zero-point energy: 9.597 eV
Entropy at 298.15 K (vibrations below 60 cm^-1 counted as 60): 605.0 J/(mol K)
Rotational constants (GHz): 0.353, 0.229, 0.193

**N#C[C@H]1CC[C@H](NO)[C@@H]2[C@H]1[C@@H](S)CN2CNc1cc[nH]c1, C14H21N5OS**

Harmonic vibrations (cm^-1): 27, 39, 50, 56, 80, 113, 135, 138, 154, 185, 192, 199, 213, 234, 261, 283, 296, 323, 328, 350, 363, 410, 416, 424, 449, 466, 502, 539, 554, 624, 636, 643, 645, 675, 688, 710, 742, 757, 773, 820, 842, 849, 856, 876, 897, 901, 909, 930, 953, 983, 993, 1012, 1022, 1048, 1067, 1083, 1085, 1089, 1093, 1106, 1134, 1140, 1150, 1166, 1171, 1176, 1201, 1210, 1220, 1237, 1252, 1276, 1286, 1295, 1305, 1310, 1315, 1325, 1335, 1341, 1355, 1373, 1378, 1387, 1394, 1403, 1414, 1438, 1443, 1485, 1493, 1497, 1503, 1521, 1532, 1533, 1544, 1631, 2285, 2722, 2920, 2956, 2990, 3022, 3026, 3035, 3038, 3042, 3057, 3074, 3087, 3089, 3099, 3248, 3274, 3277, 3492, 3508, 3609, 3705
Zero-point energy: 9.597 eV
Entropy at 298.15 K (vibrations below 60 cm^-1 counted as 60): 600.5 J/(mol K)
Rotational constants (GHz): 0.539, 0.153, 0.129

**N#C[C@H]1CC[C@H](NO)[C@@H]2[C@@H]1[C@@H](S)CN2CNc1cc[nH]c1, C14H21N5OS**

Harmonic vibrations (cm^-1): 18, 31, 38, 64, 74, 97, 104, 129, 148, 153, 174, 190, 245, 269, 283, 309, 321, 346, 353, 374, 385, 404, 427, 435, 448, 457, 502, 530, 554, 582, 605, 628, 646, 648, 684, 692, 704, 738, 760, 812, 843, 846, 851, 864, 893, 899, 915, 947, 962, 974, 993, 998, 1028, 1036, 1048, 1060, 1077, 1082, 1092, 1110, 1119, 1130, 1134, 1150, 1163, 1188, 1193, 1206, 1238, 1248, 1258, 1271, 1278, 1294, 1301, 1314, 1329, 1336, 1339, 1347, 1358, 1372, 1378, 1382, 1393, 1403, 1412, 1414, 1420, 1484, 1492, 1496, 1498, 1504, 1510, 1512, 1537, 1629, 2288, 2587, 2992, 3004, 3030, 3032, 3038, 3043, 3056, 3059, 3095, 3096, 3101, 3102, 3121, 3246, 3264, 3275, 3480, 3537, 3702, 3841
Zero-point energy: 9.603 eV
Entropy at 298.15 K (vibrations below 60 cm^-1 counted as 60): 602.3 J/(mol K)
Rotational constants (GHz): 0.478, 0.187, 0.151

**CS[C@H]1CC[C@@H]1S(C)(=O)=O, C6H12O2S2**

Harmonic vibrations (cm^-1): 42, 62, 108, 130, 170, 177, 194, 216, 243, 300, 344, 352, 386, 502, 522, 568, 705, 738, 759, 804, 890, 934, 947, 964, 971, 977, 988, 1015, 1018, 1095, 1106, 1173, 1189, 1226, 1257, 1262, 1267, 1299, 1319, 1350, 1361, 1374, 1462, 1463, 1477, 1486, 1497, 1505, 3049, 3060, 3072, 3077, 3079, 3101, 3137, 3141, 3149, 3157, 3166, 3172
Zero-point energy: 4.869 eV
Entropy at 298.15 K (vibrations below 60 cm^-1 counted as 60): 447.6 J/(mol K)
Rotational constants (GHz): 1.507, 0.772, 0.590

**C=C[C@H](OC(=O)CS(C)(=O)=O)C(C)=O, C8H12O5S**

Harmonic vibrations (cm^-1): 25, 42, 56, 76, 91, 121, 123, 134, 165, 212, 227, 252, 266, 299, 332, 346, 378, 378, 438, 464, 507, 565, 588, 649, 672, 733, 745, 825, 861, 913, 945, 959, 973, 980, 988, 1000, 1021, 1034, 1088, 1138, 1185, 1192, 1205, 1264, 1277, 1314, 1326, 1362, 1369, 1391, 1396, 1443, 1459, 1463, 1473, 1474, 1486, 1694, 1781, 1796, 3045, 3058, 3076, 3091, 3120, 3149, 3166, 3168, 3172, 3176, 3180, 3245
Zero-point energy: 5.431 eV
Entropy at 298.15 K (vibrations below 60 cm^-1 counted as 60): 527.7 J/(mol K)
Rotational constants (GHz): 1.174, 0.369, 0.345

**CNCOc1cc(/N=C/n2cnnn2)cc([C@H](/C=N/O)CS)c1, C13H17N7O2S**

Harmonic vibrations (cm^-1): 15, 26, 33, 34, 46, 58, 64, 74, 94, 120, 129, 142, 158, 166, 190, 196, 226, 247, 253, 260, 263, 299, 312, 336, 350, 384, 406, 412, 448, 460, 544, 596, 608, 625, 635, 663, 678, 687, 718, 721, 739, 772, 832, 850, 865, 884, 886, 893, 916, 946, 956, 960, 972, 982, 992, 1005, 1015, 1025, 1042, 1043, 1062, 1102, 1116, 1158, 1170, 1179, 1201, 1205, 1209, 1222, 1249, 1259, 1281, 1286, 1313, 1318, 1332, 1336, 1353, 1362, 1388, 1419, 1437, 1462, 1470, 1472, 1489, 1497, 1500, 1512, 1514, 1523, 1538, 1635, 1651, 1699, 1715, 2700, 3026, 3032, 3045, 3080, 3092, 3096, 3117, 3134, 3135, 3135, 3178, 3196, 3227, 3306, 3560, 3841
Zero-point energy: 8.418 eV
Entropy at 298.15 K (vibrations below 60 cm^-1 counted as 60): 678.1 J/(mol K)
Rotational constants (GHz): 0.194, 0.144, 0.096